**Tautomers, calculated (gas phase, 298.15 K, ±0.3 to 0.8 kcal/mol)**

tautomer A                              tautomer B                          ΔH (A to B) (kcal/mol)  ΔG (A to B) (kcal/mol)  B at equilibrium (%)
CC1=CC=CNC1=CC#N                        Cc1cccnc1CC#N                       -9.1                    -9.6                    >99
Nc1ccc(CC(O)C=S)cc1                     Nc1ccc(C=C(O)CS)cc1                 -6.1                    -6.2                    >99
Nc1ccc(CC(O)=CS)cc1                     Nc1ccc(C=C(O)CS)cc1                 0.7                     1.0                     16
Nc1ccc(CC(=O)CS)cc1                     Nc1ccc(C=C(O)CS)cc1                 6.5                     7.2                     <1
N=C(O)C1=CCCC1CF                        NC(=O)C1=CCCC1CF                    -11.1                   -11.6                   >99
CCC=CCC(=N)O                            CCC=CCC(N)=O                        -11.0                   -11.6                   >99
CCC=CC=C(N)O                            CCC=CCC(N)=O                        -19.0                   -19.1                   >99
C=Cc1cc(S(=O)(=O)c2cccc(=N)[nH]2)ccc1C  C=Cc1cc(S(=O)(=O)c2cccc(N)n2)ccc1C  -14.8                   -14.9                   >99
O=NC[N+](=O)[O-]                        O=[N+]([O-])C=NO                    -12.5                   -12.4                   >99
[O-][N+](O)=C=NO                        O=[N+]([O-])C=NO                    -38.3                   -37.8                   >99
O=NC=[N+]([O-])O                        O=[N+]([O-])C=NO                    -17.3                   -18.1                   >99